## Deprotonation enthalpies (computed, isolated molecules, 298.15 K, from a machine-learned potential, ±2 kJ/mol)

### CCC(CC1CC1)C(=O)NCCc1ccccc1

ion formed                      atom  deprotonation enthalpy (kJ/mol)
CCC(CC1CC1)C(=O)[N-]CCc1ccccc1  N     1480.5
CC[C-](CC1CC1)C(=O)NCCc1ccccc1  C     1565.9

### C=CCCC(=O)C(=O)O

ion formed            atom  deprotonation enthalpy (kJ/mol)
C=CCCC(=O)C(=O)[O-]   O     1397.7
C=CC[CH-]C(=O)C(=O)O  C     1411.1

### CN1CCC(C(C)(C)C)CC1=O

ion formed                 atom  deprotonation enthalpy (kJ/mol)
CN1CCC(C(C)(C)C)[CH-]C1=O  C     1562.3

### Nc1nc(=O)[nH]cc1C1CCC1

ion formed                  atom  deprotonation enthalpy (kJ/mol)
[NH-]c1nc(=O)[nH]cc1C1CCC1  N     1447.5
Nc1nc(=O)[n-]cc1C1CCC1      N     1449.4